Bonds broken and formed, computed (gas phase, 298.15 K, bond dissociation enthalpies in kJ/mol, ±2 kJ/mol)

CCc1ccc2c(N)c[nH]c2c1 + methane, C → propane, CCC + Nc1c[nH]c2ccccc12: ΔH 21 kJ/mol
  broken: C-C in CCc1ccc2c(N)c[nH]c2c1 427, C-H in methane, C 438
  formed: C-C in propane, CCC 372, C-H in Nc1c[nH]c2ccccc12 472